Calculated positions (Å), relaxed molecules. Atoms in the order of the SMILES, hydrogens last

18
C6H9NO2
C 0.963 -2.383 -0.896
C 0.901 -1.328 0.169
O 0.573 -1.568 1.315
C 1.254 0.060 -0.249
N 1.389 1.078 0.794
C 0.223 1.132 -0.078
C -1.133 0.828 0.444
C -2.168 1.861 0.421
O -2.163 0.811 -0.551
H 0.594 -3.327 -0.506
H 1.993 -2.502 -1.233
H 0.373 -2.072 -1.758
H 1.937 0.149 -1.082
H 1.123 0.626 1.668
H 0.244 1.935 -0.804
H -1.204 0.040 1.183
H -2.979 1.817 1.134
H -1.923 2.841 0.030

Bonds of each atom but hydrogen, with their lengths:
C1: C2 1.500, H10 1.086, H11 1.090, H12 1.090
C2: C1 1.500, O3 1.216, C4 1.492
O3: C2 1.216
C4: C2 1.492, N5 1.464, C6 1.497, H13 1.081
N5: C4 1.464, C6 1.457, H14 1.019
C6: C4 1.497, N5 1.457, C7 1.484, H15 1.083
C7: C6 1.484, C8 1.462, O9 1.432, H16 1.083
C8: C7 1.462, O9 1.431, H17 1.081, H18 1.083
O9: C7 1.432, C8 1.431

Double bond: C2=O3

SMILES: CC(=O)[C@@H]1N[C@@H]1[C@H]1CO1

---

15
C5H6O3S
O -0.080 -2.079 -0.347
C -0.892 -1.272 -0.727
S -1.844 -1.462 -2.207
C -1.173 0.024 0.010
C -0.132 1.066 -0.383
O -0.190 1.650 -1.439
C 0.983 1.341 0.574
C 1.646 0.228 1.270
O 0.729 1.078 1.952
H -1.290 -2.639 -2.522
H -1.133 -0.174 1.079
H -2.147 0.421 -0.268
H 1.538 2.245 0.358
H 2.683 0.358 1.550
H 1.303 -0.784 1.099

Bonds of each atom but hydrogen, with their lengths:
O1: C2 1.206
C2: O1 1.206, S3 1.770, C4 1.517
S3: C2 1.770, H10 1.338
C4: C2 1.517, C5 1.524, H11 1.088, H12 1.088
C5: C4 1.524, O6 1.208, C7 1.495
O6: C5 1.208
C7: C5 1.495, C8 1.471, O9 1.426, H13 1.083
C8: C7 1.471, O9 1.424, H14 1.082, H15 1.082
O9: C7 1.426, C8 1.424

Double bonds: O1=C2, C5=O6

SMILES: O=C(S)CC(=O)[C@@H]1CO1

---

33
C15H15NO2
C 0.611 -3.445 -2.057
C -0.293 -2.804 -1.579
C -1.379 -2.032 -0.966
C -2.342 -2.948 -0.259
C -3.648 -2.978 -0.510
C -0.818 -0.987 0.013
C 0.145 0.008 -0.651
C -0.551 0.818 -1.710
C -0.272 0.738 -3.010
C 0.779 0.907 0.386
C 0.000 1.744 1.189
C 0.582 2.571 2.137
C 1.962 2.550 2.274
N 2.589 3.422 3.274
O 1.854 4.124 3.953
O 3.806 3.393 3.369
C 2.767 1.734 1.498
C 2.163 0.915 0.553
H 1.395 -4.018 -2.486
H -1.914 -1.509 -1.761
H -1.914 -3.594 0.499
H -4.087 -2.347 -1.271
H -4.310 -3.637 0.033
H -1.662 -0.455 0.456
H -0.296 -1.502 0.823
H 0.940 -0.565 -1.132
H -1.330 1.495 -1.369
H -0.802 1.336 -3.736
H 0.494 0.067 -3.375
H -1.076 1.755 1.074
H -0.007 3.222 2.763
H 3.837 1.749 1.638
H 2.776 0.272 -0.063

Bonds of each atom but hydrogen, with their lengths:
C1: C2 1.207, H19 1.062
C2: C1 1.207, C3 1.467
C3: C2 1.467, C4 1.505, C6 1.538, H20 1.092
C4: C3 1.505, C5 1.330, H21 1.084
C5: C4 1.330, H22 1.082, H23 1.080
C6: C3 1.538, C7 1.536, H24 1.092, H25 1.093
C7: C6 1.536, C8 1.504, C10 1.512, H26 1.092
C8: C7 1.504, C9 1.332, H27 1.087
C9: C8 1.332, H28 1.080, H29 1.082
C10: C7 1.512, C11 1.397, C18 1.394
C11: C10 1.397, C12 1.386, H30 1.082
C12: C11 1.386, C13 1.387, H31 1.078
C13: C12 1.387, N14 1.467, C17 1.384
N14: C13 1.467, O15 1.222, O16 1.221
O15: N14 1.222
O16: N14 1.221
C17: C13 1.384, C18 1.389, H32 1.079
C18: C10 1.394, C17 1.389, H33 1.081

Double bonds: C4=C5, C8=C9, N14=O15
Triple bond: C1#C2
Aromatic bonds: C10:C11, C10:C18, C11:C12, C12:C13, C13:C17, C17:C18

SMILES: C#C[C@@H](C=C)C[C@@H](C=C)c1ccc([N+](=O)[O-])cc1

---

26
C11H14O
C -0.209 -3.477 -1.764
O 1.165 -3.269 -1.517
C 1.559 -1.940 -1.795
C 0.969 -0.933 -0.842
C 1.013 -1.159 0.532
C 0.481 -0.232 1.417
C -0.104 0.952 0.961
C -0.660 1.919 1.938
C -1.889 2.727 1.607
C -0.557 3.403 1.691
C -0.145 1.173 -0.416
C 0.378 0.240 -1.303
H -0.451 -3.271 -2.811
H -0.417 -4.520 -1.546
H -0.833 -2.842 -1.129
H 2.646 -1.941 -1.721
H 1.288 -1.673 -2.824
H 1.455 -2.074 0.904
H 0.520 -0.426 2.482
H -0.565 1.608 2.968
H -2.322 2.575 0.629
H -2.601 2.901 2.400
H -0.360 4.040 2.540
H -0.086 3.712 0.769
H -0.597 2.076 -0.807
H 0.325 0.427 -2.368

Bonds of each atom but hydrogen, with their lengths:
C1: O2 1.411, H13 1.094, H14 1.086, H15 1.094
O2: C1 1.411, C3 1.414
C3: O2 1.414, C4 1.507, H16 1.090, H17 1.097
C4: C3 1.507, C5 1.393, C12 1.392
C5: C4 1.393, C6 1.388, H18 1.082
C6: C5 1.388, C7 1.397, H19 1.083
C7: C6 1.397, C8 1.483, C11 1.395
C8: C7 1.483, C9 1.508, C10 1.508, H20 1.080
C9: C8 1.508, C10 1.496, H21 1.080, H22 1.080
C10: C8 1.508, C9 1.496, H23 1.080, H24 1.080
C11: C7 1.395, C12 1.390, H25 1.083
C12: C4 1.392, C11 1.390, H26 1.083

Aromatic bonds: C4:C5, C4:C12, C5:C6, C6:C7, C7:C11, C11:C12

SMILES: COCc1ccc(C2CC2)cc1

---

23
C8H13NO
N -2.883 1.162 -0.319
C -1.832 0.777 -0.025
C -0.482 0.308 0.320
C 0.525 0.737 -0.753
C 0.166 0.288 -2.166
C -0.077 -1.207 -2.283
O 0.975 -1.984 -1.719
C -0.084 0.798 1.692
C 0.902 -0.025 2.468
C -0.538 0.039 2.901
H -0.521 -0.783 0.350
H 0.621 1.824 -0.729
H 1.489 0.318 -0.462
H 0.975 0.579 -2.841
H -0.731 0.807 -2.510
H -0.973 -1.495 -1.736
H -0.239 -1.478 -3.329
H 1.763 -1.848 -2.247
H -0.012 1.873 1.785
H 1.636 0.490 3.067
H 1.247 -0.942 2.011
H -1.151 -0.835 2.736
H -0.778 0.600 3.790

Bonds of each atom but hydrogen, with their lengths:
N1: C2 1.157
C2: N1 1.157, C3 1.470
C3: C2 1.470, C4 1.533, C8 1.510, H11 1.092
C4: C3 1.533, C5 1.525, H12 1.091, H13 1.091
C5: C4 1.525, C6 1.519, H14 1.093, H15 1.092
C6: C5 1.519, O7 1.424, H16 1.089, H17 1.093
O7: C6 1.424, H18 0.958
C8: C3 1.510, C9 1.501, C10 1.498, H19 1.081
C9: C8 1.501, C10 1.505, H20 1.078, H21 1.081
C10: C8 1.498, C9 1.505, H22 1.080, H23 1.078

Triple bond: N1#C2

SMILES: N#C[C@@H](CCCO)C1CC1

---

18
C4H9N3O2
N 0.280 -0.903 2.033
C 0.453 -1.563 0.768
N 0.336 -0.720 -0.421
C 1.414 -0.318 -1.123
O 1.391 0.514 -2.018
C -0.962 -0.149 -0.739
C -1.184 1.189 -0.038
N -0.519 2.219 -0.602
O -1.895 1.288 0.947
H 0.976 -0.183 2.168
H -0.630 -0.461 2.098
H 1.438 -2.024 0.734
H -0.294 -2.351 0.688
H 2.340 -0.823 -0.816
H -1.735 -0.832 -0.395
H -1.026 -0.026 -1.818
H 0.158 2.032 -1.327
H -0.538 3.108 -0.137

Bonds of each atom but hydrogen, with their lengths:
N1: C2 1.437, H10 1.010, H11 1.014
C2: N1 1.437, N3 1.462, H12 1.088, H13 1.089
N3: C2 1.462, C4 1.348, C6 1.453
C4: N3 1.348, O5 1.222, H14 1.099
O5: C4 1.222
C6: N3 1.453, C7 1.527, H15 1.087, H16 1.088
C7: C6 1.527, N8 1.350, O9 1.219
N8: C7 1.350, H17 1.009, H18 1.003
O9: C7 1.219

Double bonds: C4=O5, C7=O9

SMILES: NCN(C=O)CC(N)=O